## Computed bond lengths and angles of C[C@@H]1C[C@@](C)([N+](=O)[O-])O[C@H](C(N)=O)N1 (isolated molecules, atoms numbered as in the SMILES, hydrogens last)

bond: length (Å)
- C1-C2: 1.514
- C2-C3: 1.526
- C3-C4: 1.522
- C4-C5: 1.512
- C4-N6: 1.564
- N6=O7: 1.218
- N6-O8: 1.220
- C4-O9: 1.379
- O9-C10: 1.460
- C10-C11: 1.526
- C11-N12: 1.354
- C11=O13: 1.212
- C10-N14: 1.409
- N14-C2: 1.458

angle: value (degrees)
- C1-C2-C3: 111.7
- C1-C2-N14: 109.9
- C3-C2-N14: 110.9
- C2-C3-C4: 111.7
- C3-C4-C5: 113.6
- C3-C4-N6: 108.3
- C3-C4-O9: 112.9
- C5-C4-N6: 104.9
- C5-C4-O9: 108.2
- N6-C4-O9: 108.5
- C4-N6-O7: 118.0
- C4-N6-O8: 116.7
- O7-N6-O8: 125.3
- C4-O9-C10: 114.5